Computed bond dissociation enthalpies (gas phase, 298.15 K, from a machine-learned potential, ±0.02 eV):

O=C(CS)OCCO:

{"bond": "O-H", "radicals_formed": "[O]CCOC(=O)CS + [H] (hydrogen atom)", "bond_dissociation_enthalpy_ev": 4.629}
{"bond": "C-H", "radicals_formed": "O=C(CS)O[CH]CO + [H] (hydrogen atom)", "bond_dissociation_enthalpy_ev": 4.326}
{"bond": "C-O", "radicals_formed": "O=[C]CS + [O]CCO", "bond_dissociation_enthalpy_ev": 4.292}
{"bond": "C-O", "radicals_formed": "[CH2]COC(=O)CS + [OH] (hydroxyl radical)", "bond_dissociation_enthalpy_ev": 4.139}
{"bond": "C-H", "radicals_formed": "O=C(CS)OC[CH]O + [H] (hydrogen atom)", "bond_dissociation_enthalpy_ev": 3.962}
{"bond": "C-O", "radicals_formed": "[O]C(=O)CS + [CH2]CO", "bond_dissociation_enthalpy_ev": 3.923}
{"bond": "S-H", "radicals_formed": "O=C(C[S])OCCO + [H] (hydrogen atom)", "bond_dissociation_enthalpy_ev": 3.810}
{"bond": "C-C", "radicals_formed": "[CH2]OC(=O)CS + [CH2]O", "bond_dissociation_enthalpy_ev": 3.791}
{"bond": "C-H", "radicals_formed": "O=C([CH]S)OCCO + [H] (hydrogen atom)", "bond_dissociation_enthalpy_ev": 3.718}
{"bond": "C-C", "radicals_formed": "O=[C]OCCO + [CH2]S", "bond_dissociation_enthalpy_ev": 3.707}
{"bond": "C-S", "radicals_formed": "[CH2]C(=O)OCCO + [SH] (sulfanyl radical)", "bond_dissociation_enthalpy_ev": 2.993}

CCC=NCOC(C)=O:

{"bond": "C-H", "radicals_formed": "[CH2]CC=NCOC(C)=O + [H] (hydrogen atom)", "bond_dissociation_enthalpy_ev": 4.414}
{"bond": "C-H", "radicals_formed": "[CH2]C(=O)OCN=CCC + [H] (hydrogen atom)", "bond_dissociation_enthalpy_ev": 4.275}
{"bond": "C-H", "radicals_formed": "CC[C]=NCOC(C)=O + [H] (hydrogen atom)", "bond_dissociation_enthalpy_ev": 4.242}
{"bond": "C-O", "radicals_formed": "CCC=NC[O] + C[C]=O (acetyl radical)", "bond_dissociation_enthalpy_ev": 4.226}
{"bond": "C-C", "radicals_formed": "CCC=NCO[C]=O + [CH3] (methyl radical)", "bond_dissociation_enthalpy_ev": 4.097}
{"bond": "C-C", "radicals_formed": "[CH2]C (ethyl radical) + [CH]=NCOC(C)=O", "bond_dissociation_enthalpy_ev": 3.968}
{"bond": "C-H", "radicals_formed": "C[CH]C=NCOC(C)=O + [H] (hydrogen atom)", "bond_dissociation_enthalpy_ev": 3.793}
{"bond": "C-H", "radicals_formed": "CCC=N[CH]OC(C)=O + [H] (hydrogen atom)", "bond_dissociation_enthalpy_ev": 3.723}
{"bond": "C-C", "radicals_formed": "[CH3] (methyl radical) + [CH2]C=NCOC(C)=O", "bond_dissociation_enthalpy_ev": 3.449}
{"bond": "C-O", "radicals_formed": "[CH2]N=CCC + CC([O])=O", "bond_dissociation_enthalpy_ev": 3.424}
{"bond": "C-N", "radicals_formed": "CCC=[N] + [CH2]OC(C)=O", "bond_dissociation_enthalpy_ev": 3.294}

COc1ccc(CC(=O)CCO)cc1:

{"bond": "C-H", "radicals_formed": "COc1[c]cc(CC(=O)CCO)cc1 + [H] (hydrogen atom)", "bond_dissociation_enthalpy_ev": 4.884}
{"bond": "C-H", "radicals_formed": "COc1c[c]c(CC(=O)CCO)cc1 + [H] (hydrogen atom)", "bond_dissociation_enthalpy_ev": 4.884}
{"bond": "O-H", "radicals_formed": "COc1ccc(CC(=O)CC[O])cc1 + [H] (hydrogen atom)", "bond_dissociation_enthalpy_ev": 4.677}
{"bond": "C-O", "radicals_formed": "C[O] (methoxy radical) + O=C(CCO)Cc1cc[c]cc1", "bond_dissociation_enthalpy_ev": 4.426}
{"bond": "C-C", "radicals_formed": "COc1cc[c]cc1 + [CH2]C(=O)CCO", "bond_dissociation_enthalpy_ev": 4.253}
{"bond": "C-H", "radicals_formed": "[CH2]Oc1ccc(CC(=O)CCO)cc1 + [H] (hydrogen atom)", "bond_dissociation_enthalpy_ev": 4.239}
{"bond": "C-O", "radicals_formed": "[CH2]CC(=O)Cc1ccc(OC)cc1 + [OH] (hydroxyl radical)", "bond_dissociation_enthalpy_ev": 4.181}
{"bond": "C-H", "radicals_formed": "COc1ccc(CC(=O)C[CH]O)cc1 + [H] (hydrogen atom)", "bond_dissociation_enthalpy_ev": 4.114}
{"bond": "C-H", "radicals_formed": "COc1ccc(CC(=O)[CH]CO)cc1 + [H] (hydrogen atom)", "bond_dissociation_enthalpy_ev": 4.073}
{"bond": "C-C", "radicals_formed": "COc1ccc(C[C]=O)cc1 + [CH2]CO", "bond_dissociation_enthalpy_ev": 3.775}
{"bond": "C-C", "radicals_formed": "[CH2]C(=O)Cc1ccc(OC)cc1 + [CH2]O", "bond_dissociation_enthalpy_ev": 3.626}
{"bond": "C-H", "radicals_formed": "COc1ccc([CH]C(=O)CCO)cc1 + [H] (hydrogen atom)", "bond_dissociation_enthalpy_ev": 3.565}
{"bond": "C-C", "radicals_formed": "[CH2]c1ccc(OC)cc1 + O=[C]CCO", "bond_dissociation_enthalpy_ev": 3.153}
{"bond": "C-O", "radicals_formed": "[CH3] (methyl radical) + [O]c1ccc(CC(=O)CCO)cc1", "bond_dissociation_enthalpy_ev": 2.816}